**Conformers, computed (isolated molecules, atoms numbered as in the SMILES, hydrogens last, machine-learned potential, ±0.4 kJ/mol)**

**CS(=O)(=O)CSC(=O)C[N+](=O)[O-]**

conformer,shape,relative energy (kJ/mol)
1,C1-S2-C5-S6 64°; S2-C5-S6-C7 -98°; C5-S6-C7-O8 -1°; S6-C7-C9-N10 -111°; C7-C9-N10-O11 -152°,0.0
2,C1-S2-C5-S6 124°; S2-C5-S6-C7 -76°; C5-S6-C7-O8 -8°; S6-C7-C9-N10 159°; C7-C9-N10-O11 103°,8.8
3,C1-S2-C5-S6 145°; S2-C5-S6-C7 -83°; C5-S6-C7-O8 -11°; S6-C7-C9-N10 157°; C7-C9-N10-O11 103°,9.4

**CS(=O)(=O)CSC(=O)Cc1ccc(Cl)cc1**

conformer,shape,relative energy (kJ/mol)
1,C1-S2-C5-S6 -61°; S2-C5-S6-C7 97°; C5-S6-C7-O8 7°; S6-C7-C9-C10 93°; C7-C9-C10-C11 80°,0.0
2,C1-S2-C5-S6 -64°; S2-C5-S6-C7 100°; C5-S6-C7-O8 -4°; S6-C7-C9-C10 -100°; C7-C9-C10-C11 103°,4.6
3,C1-S2-C5-S6 62°; S2-C5-S6-C7 -102°; C5-S6-C7-O8 5°; S6-C7-C9-C10 -36°; C7-C9-C10-C11 -77°,5.3
4,C1-S2-C5-S6 -60°; S2-C5-S6-C7 -90°; C5-S6-C7-O8 -11°; S6-C7-C9-C10 -72°; C7-C9-C10-C11 -44°,7.8

**CS(=O)(=O)CSC(=O)Cc1ccccc1**

conformer,shape,relative energy (kJ/mol)
1,C1-S2-C5-S6 61°; S2-C5-S6-C7 -97°; C5-S6-C7-O8 -7°; S6-C7-C9-C10 -93°; C7-C9-C10-C11 96°,0.0
2,C1-S2-C5-S6 64°; S2-C5-S6-C7 -100°; C5-S6-C7-O8 5°; S6-C7-C9-C10 95°; C7-C9-C10-C11 73°,5.1
3,C1-S2-C5-S6 -63°; S2-C5-S6-C7 100°; C5-S6-C7-O8 -4°; S6-C7-C9-C10 -100°; C7-C9-C10-C11 -71°,5.2
4,C1-S2-C5-S6 -64°; S2-C5-S6-C7 100°; C5-S6-C7-O8 -5°; S6-C7-C9-C10 -102°; C7-C9-C10-C11 -77°,5.3

**C[S@](=O)CC(=O)SCC(F)F**

conformer,shape,relative energy (kJ/mol)
1,C1-S2-C4-C5 73°; S2-C4-C5-O6 -75°; C4-C5-S7-C8 -173°; C5-S7-C8-C9 84°; S7-C8-C9-F10 70°,0.0
2,C1-S2-C4-C5 -79°; S2-C4-C5-O6 71°; C4-C5-S7-C8 178°; C5-S7-C8-C9 -80°; S7-C8-C9-F10 -65°,1.0
3,C1-S2-C4-C5 178°; S2-C4-C5-O6 64°; C4-C5-S7-C8 178°; C5-S7-C8-C9 78°; S7-C8-C9-F10 63°,4.6
4,C1-S2-C4-C5 176°; S2-C4-C5-O6 64°; C4-C5-S7-C8 178°; C5-S7-C8-C9 -83°; S7-C8-C9-F10 176°,4.8
5,C1-S2-C4-C5 -68°; S2-C4-C5-O6 -6°; C4-C5-S7-C8 176°; C5-S7-C8-C9 82°; S7-C8-C9-F10 -179°,5.8